# Bond dissociation enthalpies (computed, gas phase, 298.15 K, from a machine-learned potential, ±2 kJ/mol)

## NC(=O)COc1cccc(S)c1

| bond | radicals formed | bond dissociation enthalpy (kJ/mol) |
| --- | --- | --- |
| C-N | [NH2] + O=[C]COc1cccc(S)c1 | 425.3 |
| C-C | N[C]=O + [CH2]Oc1cccc(S)c1 | 357.4 |
| C-O | [CH2]C(N)=O + [O]c1cccc(S)c1 | 267.0 |
| C-O | NC(=O)C[O] + Sc1c[c]ccc1 | 422.0 |
| C-S | NC(=O)COc1c[c]ccc1 + [SH] | 367.0 |
| N-H | [NH]C(=O)COc1cccc(S)c1 + [H] | 483.1 |
| C-H | NC(=O)[CH]Oc1cccc(S)c1 + [H] | 380.3 |
| C-H | NC(=O)COc1[c]ccc(S)c1 + [H] | 475.7 |
| C-H | NC(=O)COc1c[c]cc(S)c1 + [H] | 471.7 |
| C-H | NC(=O)COc1cc[c]c(S)c1 + [H] | 476.9 |
| S-H | NC(=O)COc1cccc([S])c1 + [H] | 337.6 |
| C-H | NC(=O)COc1[c]c(S)ccc1 + [H] | 473.4 |

## CC(C)(C)CNC(=O)CC(C)(C)C

| bond | radicals formed | bond dissociation enthalpy (kJ/mol) |
| --- | --- | --- |
| C-C | [CH3] + C[C](C)CNC(=O)CC(C)(C)C | 369.2 |
| C-C | C[C](C)C + [CH2]NC(=O)CC(C)(C)C | 340.9 |
| C-N | [CH2]C(C)(C)C + CC(C)(C)CC([NH])=O | 408.2 |
| C-N | CC(C)(C)C[NH] + CC(C)(C)C[C]=O | 402.2 |
| C-C | CC(C)(C)CN[C]=O + [CH2]C(C)(C)C | 368.1 |
| C-C | [CH2]C(=O)NCC(C)(C)C + C[C](C)C | 349.2 |
| C-C | C[C](C)CC(=O)NCC(C)(C)C + [CH3] | 361.6 |
| C-H | [CH2]C(C)(C)CNC(=O)CC(C)(C)C + [H] | 427.4 |
| C-H | CC(C)(C)[CH]NC(=O)CC(C)(C)C + [H] | 395.3 |
| N-H | CC(C)(C)C[N]C(=O)CC(C)(C)C + [H] | 447.7 |
| C-H | CC(C)(C)[CH]C(=O)NCC(C)(C)C + [H] | 398.3 |
| C-H | [CH2]C(C)(C)CC(=O)NCC(C)(C)C + [H] | 428.9 |

## CC(C1CCCCC1)n1ccnc1

| bond | radicals formed | bond dissociation enthalpy (kJ/mol) |
| --- | --- | --- |
| C-C | [CH3] + [CH](C1CCCCC1)n1ccnc1 | 354.0 |
| C-C | C[CH]n1ccnc1 + [CH]1CCCCC1 | 348.2 |
| C-N | C[CH]C1CCCCC1 + C1=CN=C[N]1 | 345.3 |
| C-H | [CH2]C(C1CCCCC1)n1ccnc1 + [H] | 427.7 |
| C-H | C[C](C1CCCCC1)n1ccnc1 + [H] | 395.1 |
| C-H | CC([C]1CCCCC1)n1ccnc1 + [H] | 411.0 |
| C-H | CC(C1[CH]CCCC1)n1ccnc1 + [H] | 414.6 |
| C-H | CC(C1C[CH]CCC1)n1ccnc1 + [H] | 414.4 |
| C-H | CC(C1CC[CH]CC1)n1ccnc1 + [H] | 415.1 |
| C-H | CC(C1CCCCC1)n1[c]cnc1 + [H] | 500.3 |
| C-H | CC(C1CCCCC1)n1c[c]nc1 + [H] | 489.2 |
| C-H | CC(C1CCCCC1)n1[c]ncc1 + [H] | 488.8 |

## CC(=O)OCCc1cccc(CO)c1

| bond | radicals formed | bond dissociation enthalpy (kJ/mol) |
| --- | --- | --- |
| C-C | [CH3] + O=[C]OCCc1cccc(CO)c1 | 394.8 |
| C-O | C[C]=O + [O]CCc1cccc(CO)c1 | 419.1 |
| C-O | CC([O])=O + [CH2]Cc1cccc(CO)c1 | 376.0 |
| C-C | [CH2]OC(C)=O + [CH2]c1cccc(CO)c1 | 326.0 |
| C-C | [CH2]COC(C)=O + OCc1c[c]ccc1 | 435.3 |
| C-C | CC(=O)OCCc1c[c]ccc1 + [CH2]O | 414.5 |
| C-O | [CH2]c1cccc(CCOC(C)=O)c1 + [OH] | 340.5 |
| C-H | [CH2]C(=O)OCCc1cccc(CO)c1 + [H] | 412.0 |
| C-H | CC(=O)O[CH]Cc1cccc(CO)c1 + [H] | 412.1 |
| C-H | CC(=O)OC[CH]c1cccc(CO)c1 + [H] | 373.6 |
| C-H | CC(=O)OCCc1[c]ccc(CO)c1 + [H] | 472.2 |
| C-H | CC(=O)OCCc1c[c]cc(CO)c1 + [H] | 470.8 |
| C-H | CC(=O)OCCc1cc[c]c(CO)c1 + [H] | 472.6 |
| C-H | CC(=O)OCCc1cccc([CH]O)c1 + [H] | 350.4 |
| O-H | CC(=O)OCCc1cccc(C[O])c1 + [H] | 439.2 |
| C-H | CC(=O)OCCc1[c]c(CO)ccc1 + [H] | 473.1 |

## COC(=O)C=CCC(C)C

| bond | radicals formed | bond dissociation enthalpy (kJ/mol) |
| --- | --- | --- |
| C-O | [CH3] + CC(C)CC=CC([O])=O | 366.0 |
| C-O | C[O] + CC(C)CC=C[C]=O | 416.5 |
| C-C | CO[C]=O + [CH]=CCC(C)C | 446.8 |
| C-C | [CH]=CC(=O)OC + [CH2]C(C)C | 433.8 |
| C-C | [CH2]C=CC(=O)OC + C[CH]C | 301.3 |
| C-C | C[CH]CC=CC(=O)OC + [CH3] | 372.5 |
| C-H | [CH2]OC(=O)C=CCC(C)C + [H] | 413.7 |
| C-H | COC(=O)[C]=CCC(C)C + [H] | 471.2 |
| C-H | COC(=O)C=[C]CC(C)C + [H] | 453.5 |
| C-H | COC(=O)C=C[CH]C(C)C + [H] | 350.6 |
| C-H | COC(=O)C=CC[C](C)C + [H] | 406.9 |
| C-H | [CH2]C(C)CC=CC(=O)OC + [H] | 426.0 |

## COS(=O)(=O)OCS

| bond | radicals formed | bond dissociation enthalpy (kJ/mol) |
| --- | --- | --- |
| C-O | [CH3] + [O]S(=O)(=O)OCS | 369.4 |
| O-S | C[O] + O=[S](=O)OCS | 350.9 |
| O-S | CO[S](=O)=O + [O]CS | 343.3 |
| C-O | COS([O])(=O)=O + [CH2]S | 339.1 |
| C-S | [CH2]OS(=O)(=O)OC + [SH] | 310.9 |
| C-H | [CH2]OS(=O)(=O)OCS + [H] | 425.5 |
| C-H | COS(=O)(=O)O[CH]S + [H] | 401.7 |
| S-H | COS(=O)(=O)OC[S] + [H] | 365.6 |